**Bond strengths of NC1CCC(N)C1 (calculated, gas phase, 298.15 K, from a machine-learned potential, ±0.4 kcal/mol)**

bond: radicals formed; bond dissociation enthalpy (kcal/mol)
- C-N: [NH2] (amino radical) + NC1C[CH]CC1; 83.4
- C-H: N[C]1CCC(N)C1 + [H] (hydrogen atom); 90.1
- C-H: NC1[CH]CC(N)C1 + [H] (hydrogen atom); 97.2
- C-H: NC1[CH]C(N)CC1 + [H] (hydrogen atom); 97.5
- N-H: [NH]C1CCC(N)C1 + [H] (hydrogen atom); 99.4